Calculated bond strengths (isolated molecules, 298.15 K, ±0.02 eV):

FC(F)(F)OC1C=CC=CC=C1:

bond: radicals formed; bond dissociation enthalpy (eV)
- C-F: [F] + F[C](F)OC1C=CC=CC=C1; 5.563
- C-H: FC(F)(F)OC1[C]=CC=CC=C1 + [H]; 4.844
- C-H: FC(F)(F)OC1C=C[C]=CC=C1 + [H]; 4.707
- C-H: FC(F)(F)OC1C=[C]C=CC=C1 + [H]; 4.667
- C-O: F[C](F)F + [O]C1C=CC=CC=C1; 4.555
- C-H: FC(F)(F)O[C]1C=CC=CC=C1 + [H]; 3.240
- C-O: [O]C(F)(F)F + [CH]1C=CC=CC=C1; 3.171

FC(F)(F)c1ccc(C2C=CC=CC=C2)cc1:

- C-F: [F] + F[C](F)c1ccc(C2C=CC=CC=C2)cc1; 5.169
- C-H: FC(F)(F)c1[c]cc(C2C=CC=CC=C2)cc1 + [H]; 4.936
- C-H: FC(F)(F)c1c[c]c(C2C=CC=CC=C2)cc1 + [H]; 4.851
- C-C: F[C](F)F + [c]1ccc(C2C=CC=CC=C2)cc1; 4.813
- C-H: FC(F)(F)c1ccc(C2C=C[C]=CC=C2)cc1 + [H]; 4.731
- C-H: FC(F)(F)c1ccc(C2[C]=CC=CC=C2)cc1 + [H]; 4.660
- C-H: FC(F)(F)c1ccc(C2C=[C]C=CC=C2)cc1 + [H]; 4.539
- C-C: FC(F)(F)c1cc[c]cc1 + [CH]1C=CC=CC=C1; 3.186
- C-H: FC(F)(F)c1ccc([C]2C=CC=CC=C2)cc1 + [H]; 2.930

FC1C=CC=CC=C1:

- C-H: FC1[C]=CC=CC=C1 + [H]; 4.839
- C-H: FC1C=C[C]=CC=C1 + [H]; 4.698
- C-H: FC1C=[C]C=CC=C1 + [H]; 4.675
- C-F: [F] + [CH]1C=CC=CC=C1; 3.817
- C-H: F[C]1C=CC=CC=C1 + [H]; 3.116

N#Cc1ccc(C2C=CC=CC=C2)cc1:

- C-C: [C]#N + [c]1ccc(C2C=CC=CC=C2)cc1; 5.826
- C-H: N#Cc1[c]cc(C2C=CC=CC=C2)cc1 + [H]; 4.950
- C-H: N#Cc1c[c]c(C2C=CC=CC=C2)cc1 + [H]; 4.904
- C-H: N#Cc1ccc(C2C=C[C]=CC=C2)cc1 + [H]; 4.733
- C-H: N#Cc1ccc(C2[C]=CC=CC=C2)cc1 + [H]; 4.663
- C-H: N#Cc1ccc(C2C=[C]C=CC=C2)cc1 + [H]; 4.538
- C-C: N#Cc1cc[c]cc1 + [CH]1C=CC=CC=C1; 3.197
- C-H: N#Cc1ccc([C]2C=CC=CC=C2)cc1 + [H]; 2.922

NC1C=CC=CC=C1:

- C-H: NC1[C]=CC=CC=C1 + [H]; 4.795
- C-H: NC1C=C[C]=CC=C1 + [H]; 4.688
- C-H: NC1C=[C]C=CC=C1 + [H]; 4.661
- N-H: [NH]C1C=CC=CC=C1 + [H]; 4.386
- C-H: N[C]1C=CC=CC=C1 + [H]; 2.886
- C-N: [NH2] + [CH]1C=CC=CC=C1; 2.647

Nc1ccc(C2C=CC=CC=C2)cc1:

- C-H: Nc1[c]cc(C2C=CC=CC=C2)cc1 + [H]; 5.064
- C-H: Nc1c[c]c(C2C=CC=CC=C2)cc1 + [H]; 5.040
- C-H: Nc1ccc(C2C=C[C]=CC=C2)cc1 + [H]; 4.892
- C-H: Nc1ccc(C2[C]=CC=CC=C2)cc1 + [H]; 4.818
- C-N: [NH2] + [c]1ccc(C2C=CC=CC=C2)cc1; 4.680
- C-H: Nc1ccc(C2C=[C]C=CC=C2)cc1 + [H]; 4.646
- N-H: [NH]c1ccc(C2C=CC=CC=C2)cc1 + [H]; 4.075
- C-C: Nc1cc[c]cc1 + [CH]1C=CC=CC=C1; 3.361
- C-H: Nc1ccc([C]2C=CC=CC=C2)cc1 + [H]; 3.096